Calculated effects of one substituent (isolated molecules, 298.15 K, ±0.5 kcal/mol)

**Bond dissociation enthalpy**

| substituent | molecule | product | bond dissociation enthalpy (kcal/mol) |
| --- | --- | --- | --- |
| tert-butyl | CC(C)(C)C(NC(=O)c1ccccc1)C(F)(F)F | CC(C)(C)C(NC(=O)c1c[c]ccc1)C(F)(F)F + [H] | 112.9 |
| isopropyl | CC(C)C(NC(=O)c1ccccc1)C(F)(F)F | CC(C)C(NC(=O)c1c[c]ccc1)C(F)(F)F + [H] | 112.9 |
| ethyl | CCC(NC(=O)c1ccccc1)C(F)(F)F | CCC(NC(=O)c1c[c]ccc1)C(F)(F)F + [H] | 112.9 |
| methyl | CC(NC(=O)c1ccccc1)C(F)(F)F | CC(NC(=O)c1c[c]ccc1)C(F)(F)F + [H] | 112.9 |
| ethynyl | C#CC(NC(=O)c1ccccc1)C(F)(F)F | C#CC(NC(=O)c1c[c]ccc1)C(F)(F)F + [H] | 113.0 |
| hydroxy | O=C(NC(O)C(F)(F)F)c1ccccc1 | O=C(NC(O)C(F)(F)F)c1c[c]ccc1 + [H] | 113.1 |
| methoxy | COC(NC(=O)c1ccccc1)C(F)(F)F | COC(NC(=O)c1c[c]ccc1)C(F)(F)F + [H] | 113.2 |
| bromo | O=C(NC(Br)C(F)(F)F)c1ccccc1 | O=C(NC(Br)C(F)(F)F)c1c[c]ccc1 + [H] | 113.2 |

| substituent | molecule | product | bond dissociation enthalpy (kcal/mol) |
| --- | --- | --- | --- |
| isopropyl | CC(C)CCCCCN | [CH2]CC(C)C + [CH2]CCN | 88.6 |
| aminomethyl | NCCCCCCN | [CH2]CCN + [CH2]CCN | 88.6 |
| cyclopropyl | NCCCCCC1CC1 | [CH2]CCN + [CH2]CC1CC1 | 88.8 |
| acetyl | CC(=O)CCCCCN | [CH2]CC(C)=O + [CH2]CCN | 89.7 |
| fluoro | NCCCCCF | [CH2]CCN + [CH2]CF | 89.8 |
| ethynyl | C#CCCCCCN | C#CC[CH2] + [CH2]CCN | 89.9 |
| acetoxy | CC(=O)OCCCCCN | [CH2]COC(C)=O + [CH2]CCN | 89.9 |
| nitro | NCCCCC[N+](=O)[O-] | [CH2]CCN + [CH2]C[N+](=O)[O-] | 90.8 |

**Proton affinity**

| substituent | molecule | product | proton affinity (kcal/mol) |
| --- | --- | --- | --- |
| methoxy | COCOC(=O)C(C)N | COCOC(=O)C(C)[NH3+] | 220.0 |
| methyl | CCOC(=O)C(C)N | CCOC(=O)C(C)[NH3+] | 220.9 |
| carboxy | CC(N)C(=O)OCC(=O)O | CC([NH3+])C(=O)OCC(=O)O | 221.2 |
| tert-butyl | CC(N)C(=O)OCC(C)(C)C | CC([NH3+])C(=O)OCC(C)(C)C | 221.3 |
| isopropyl | CC(C)COC(=O)C(C)N | CC(C)COC(=O)C(C)[NH3+] | 221.3 |
| cyclopropyl | CC(N)C(=O)OCC1CC1 | CC([NH3+])C(=O)OCC1CC1 | 221.6 |
| acetoxy | CC(=O)OCOC(=O)C(C)N | CC(=O)OCOC(=O)C(C)[NH3+] | 223.4 |
| benzyl | CC(N)C(=O)OCCc1ccccc1 | CC([NH3+])C(=O)OCCc1ccccc1 | 225.6 |